Calculated conformers (gas phase, atoms numbered as in the SMILES, hydrogens last, ±0.004 eV)

N#CCCC(=O)[C@@H](O)C1CCC1

{"conformer": "1", "shape": "C2-C3-C4-C5 -179°; C3-C4-C5-O6 11°; C4-C5-C7-O8 -179°; C5-C7-O8-H18 -3°; C5-C7-C9-C10 -167°; hydrogen bond O8-H···O6 1.99 Å", "energy_above_the_lowest_ev": 0.000}
{"conformer": "2", "shape": "C2-C3-C4-C5 -180°; C3-C4-C5-O6 10°; C4-C5-C7-O8 179°; C5-C7-O8-H18 -1°; C5-C7-C9-C10 78°; hydrogen bond O8-H···O6 2.00 Å", "energy_above_the_lowest_ev": 0.039}
{"conformer": "3", "shape": "C2-C3-C4-C5 -68°; C3-C4-C5-O6 -24°; C4-C5-C7-O8 150°; C5-C7-O8-H18 31°; C5-C7-C9-C10 -59°; hydrogen bond O8-H···O6 2.14 Å", "energy_above_the_lowest_ev": 0.107}
{"conformer": "4", "shape": "C2-C3-C4-C5 -58°; C3-C4-C5-O6 136°; C4-C5-C7-O8 180°; C5-C7-O8-H18 -1°; C5-C7-C9-C10 -168°; hydrogen bond O8-H···O6 1.98 Å", "energy_above_the_lowest_ev": 0.119}

N#CCCC(=O)[C@@H](O)OC(F)(F)F

{"conformer": "1", "shape": "C2-C3-C4-C5 179°; C3-C4-C5-O6 -4°; C4-C5-C7-O8 170°; C5-C7-O8-H19 22°; C5-C7-O9-C10 147°; hydrogen bond O8-H···O6 2.07 Å", "energy_above_the_lowest_ev": 0.000}
{"conformer": "2", "shape": "C2-C3-C4-C5 179°; C3-C4-C5-O6 0°; C4-C5-C7-O8 172°; C5-C7-O8-H19 20°; C5-C7-O9-C10 149°; hydrogen bond O8-H···O6 2.06 Å", "energy_above_the_lowest_ev": 0.001}
{"conformer": "3", "shape": "C2-C3-C4-C5 69°; C3-C4-C5-O6 17°; C4-C5-C7-O8 179°; C5-C7-O8-H19 16°; C5-C7-O9-C10 149°; hydrogen bond O8-H···O6 2.06 Å", "energy_above_the_lowest_ev": 0.011}
{"conformer": "4", "shape": "C2-C3-C4-C5 -69°; C3-C4-C5-O6 -8°; C4-C5-C7-O8 171°; C5-C7-O8-H19 22°; C5-C7-O9-C10 146°; hydrogen bond O8-H···O6 2.08 Å", "energy_above_the_lowest_ev": 0.032}
{"conformer": "5", "shape": "C2-C3-C4-C5 179°; C3-C4-C5-O6 -4°; C4-C5-C7-O8 -178°; C5-C7-O8-H19 9°; C5-C7-O9-C10 -72°; hydrogen bond O8-H···O6 2.02 Å", "energy_above_the_lowest_ev": 0.075}

19
N#CCCC(=O)[C@@H](O)OC(F)(F)F conformer 1, 0.000 eV
N 0.7036 -4.4473 -0.7881
C 0.2414 -3.5867 -0.1707
C -0.3374 -2.4756 0.5820
C -0.1691 -1.1597 -0.1688
C -0.7899 -0.0164 0.5787
O -1.4167 -0.1425 1.6037
C -0.5936 1.3951 0.0083
O -1.3842 2.3013 0.6464
O 0.8113 1.6380 0.2294
C 1.4180 2.4027 -0.6996
F 1.4554 1.7903 -1.8914
F 2.6560 2.6214 -0.3067
F 0.8074 3.5676 -0.8849
H -1.3915 -2.6792 0.7607
H 0.1440 -2.4188 1.5567
H 0.8826 -0.9306 -0.3442
H -0.6371 -1.2095 -1.1552
H -0.7891 1.4292 -1.0632
H -1.6114 1.9206 1.5068

19
N#CCCC(=O)[C@@H](O)OC(F)(F)F conformer 2, 0.001 eV
N -0.0075 -2.7590 3.6580
C 0.4424 -1.8891 3.0445
C 0.9838 -0.7867 2.2522
C 0.0604 -0.4403 1.0898
C 0.6006 0.7047 0.2846
O 1.6400 1.2687 0.5316
C -0.2085 1.1637 -0.9368
O 0.3026 2.3105 -1.4640
O -0.0977 0.0442 -1.8386
C -1.1576 -0.1522 -2.6476
F -0.8677 -1.1385 -3.4712
F -2.2508 -0.4921 -1.9511
F -1.4719 0.9271 -3.3544
H 1.1214 0.0777 2.8993
H 1.9683 -1.0659 1.8819
H -0.9366 -0.1697 1.4452
H -0.0777 -1.2923 0.4229
H -1.2603 1.3099 -0.6918
H 1.2170 2.3794 -1.1546

19
N#CCCC(=O)[C@@H](O)OC(F)(F)F conformer 3, 0.011 eV
N -1.3227 3.5599 -1.4820
C -0.4540 3.1387 -0.8467
C 0.6112 2.5725 -0.0185
C 0.2838 1.1460 0.4098
C 0.3073 0.1856 -0.7484
O 0.8365 0.4266 -1.8063
C -0.3355 -1.1907 -0.5427
O -0.2590 -1.9493 -1.6704
O 0.4239 -1.7479 0.5505
C -0.2557 -2.5844 1.3585
F -0.8395 -3.5775 0.6993
F 0.5914 -3.0866 2.2348
F -1.2227 -1.9425 2.0300
H 0.7388 3.2058 0.8572
H 1.5377 2.5902 -0.5890
H 1.0226 0.7913 1.1306
H -0.6845 1.0899 0.9087
H -1.3753 -1.0959 -0.2275
H 0.3961 -1.5318 -2.2478

19
N#CCCC(=O)[C@@H](O)OC(F)(F)F conformer 4, 0.032 eV
N 0.0578 -1.5942 3.4441
C 0.1497 -1.9745 2.3567
C 0.2936 -2.4294 0.9736
C 0.4557 -1.2601 0.0087
C -0.8047 -0.4527 -0.1309
O -1.8680 -0.7819 0.3361
C -0.7209 0.8648 -0.9135
O -1.9577 1.3894 -1.1333
O 0.0882 1.7032 -0.0634
C 0.9020 2.5595 -0.7083
F 1.8646 1.9087 -1.3811
F 1.4768 3.3375 0.1845
F 0.2597 3.3127 -1.5948
H 1.1635 -3.0808 0.9169
H -0.5864 -3.0142 0.7120
H 0.7142 -1.6323 -0.9862
H 1.2661 -0.5975 0.3124
H -0.2057 0.7343 -1.8654
H -2.5484 1.0074 -0.4683

N#CCCC(=O)[C@@H](O)Oc1ccccc1

{"conformer": "1", "shape": "C2-C3-C4-C5 179°; C3-C4-C5-O6 1°; C4-C5-C7-O8 174°; C5-C7-O8-H21 19°; C5-C7-O9-C10 163°; hydrogen bond O8-H···O6 2.05 Å", "energy_above_the_lowest_ev": 0.000}
{"conformer": "2", "shape": "C2-C3-C4-C5 70°; C3-C4-C5-O6 16°; C4-C5-C7-O8 -179°; C5-C7-O8-H21 12°; C5-C7-O9-C10 163°; hydrogen bond O8-H···O6 2.04 Å", "energy_above_the_lowest_ev": 0.018}
{"conformer": "3", "shape": "C2-C3-C4-C5 177°; C3-C4-C5-O6 -63°; C4-C5-C7-O8 176°; C5-C7-O8-H21 18°; C5-C7-O9-C10 162°; hydrogen bond O8-H···O6 2.07 Å", "energy_above_the_lowest_ev": 0.048}
{"conformer": "4", "shape": "C2-C3-C4-C5 -59°; C3-C4-C5-O6 150°; C4-C5-C7-O8 -177°; C5-C7-O8-H21 12°; C5-C7-O9-C10 163°; hydrogen bond O8-H···O6 2.02 Å", "energy_above_the_lowest_ev": 0.057}